## Calculated isomers (isolated molecules, 298.15 K, from a machine-learned potential, ±0.3 kcal/mol)

### C11H15Cl2N3O4

isomer: enthalpy above the lowest of these (kcal/mol)
- COC(=O)c1cnn([C@@](C)(OC)[C@@H](Cl)NC(C)=O)c1Cl: 0.8
- COC(=O)c1cnn([C@@](C)(OC)[C@H](Cl)NC(C)=O)c1Cl: 0.0

### C16H26F3NOS

- C=C[C@@H]1C[C@H](N(C2CCCCC2)[C@@H](C)COC(F)(F)F)CS1: 5.8
- C=C[C@@H]1C[C@@H](N(C2CCCCC2)[C@@H](C)COC(F)(F)F)CS1: 3.6
- C=C[C@@H]1C[C@H](N(C2CCCCC2)[C@H](C)COC(F)(F)F)CS1: 0.0